Calculated electron affinities of radicals (gas phase, 298.15 K, machine-learned potential, ±0.02 eV)

{"radical": "CO[CH]C(=O)OCS", "anion": "CO[CH-]C(=O)OCS", "electron_affinity_ev": 1.656}
{"radical": "COCC(=O)OC[S]", "anion": "COCC(=O)OC[S-]", "electron_affinity_ev": 2.507}
{"radical": "O=C([N]c1ccccc1)Nc1cnn[nH]1", "anion": "O=C([N-]c1ccccc1)Nc1cnn[nH]1", "electron_affinity_ev": 3.314}
{"radical": "O=C([N]c1cnn[nH]1)Nc1ccccc1", "anion": "O=C([N-]c1cnn[nH]1)Nc1ccccc1", "electron_affinity_ev": 3.177}
{"radical": "O=C(NC1=CN=N[N]1)Nc1ccccc1", "anion": "O=C(Nc1ccccc1)Nc1cnn[n-]1", "electron_affinity_ev": 3.533}
{"radical": "CCc1ccccc1C([O])=O", "anion": "CCc1ccccc1C(=O)[O-]", "electron_affinity_ev": 3.584}
{"radical": "[CH2]C(=O)OCC#CCC(C)(C)C", "anion": "[CH2-]C(=O)OCC#CCC(C)(C)C", "electron_affinity_ev": 1.943}